Bond lengths and angles, computed (isolated molecules, atoms numbered as in the SMILES, hydrogens last)

**C#COc1nc(C#CB(O)O)cn1C**

bond: length (Å)
C1#C2: 1.200
C2-O3: 1.314
O3-C4: 1.372
C4:N5: 1.294
N5:C6: 1.387
C6-C7: 1.418
C7#C8: 1.214
C8-B9: 1.532
B9-O10: 1.367
B9-O11: 1.355
C6:C12: 1.373
C12:N13: 1.373
N13-C14: 1.449
N13:C4: 1.357

angle: value (degrees)
C1-C2-O3: 177.2
C2-O3-C4: 114.6
O3-C4-N5: 124.5
O3-C4-N13: 120.6
N5-C4-N13: 114.8
C4-N5-C6: 103.7
N5-C6-C7: 122.5
N5-C6-C12: 110.3
C7-C6-C12: 127.2
C6-C7-C8: 179.7
C7-C8-B9: 178.1
C8-B9-O10: 121.4
C8-B9-O11: 119.6
O10-B9-O11: 118.9

**CC(=O)N1CCN(CO)CC1**

bond: length (Å)
C1-C2: 1.512
C2=O3: 1.222
C2-N4: 1.364
N4-C5: 1.449
C5-C6: 1.520
C6-N7: 1.457
N7-C8: 1.434
C8-O9: 1.424
N7-C10: 1.457
C10-C11: 1.518
C11-N4: 1.451

angle: value (degrees)
C1-C2-O3: 120.9
C1-C2-N4: 117.2
O3-C2-N4: 121.9
C2-N4-C5: 126.0
C2-N4-C11: 119.9
C5-N4-C11: 114.0
N4-C5-C6: 109.9
C5-C6-N7: 109.7
C6-N7-C8: 112.9
C6-N7-C10: 110.8
C8-N7-C10: 113.3
N7-C8-O9: 115.6
N7-C10-C11: 109.9
C10-C11-N4: 109.6

**C#C[C@@H](N)C(=O)NCOC(F)(F)F**

bond: length (Å)
C1#C2: 1.204
C2-C3: 1.465
C3-N4: 1.464
C3-C5: 1.539
C5=O6: 1.210
C5-N7: 1.363
N7-C8: 1.417
C8-O9: 1.445
O9-C10: 1.335
C10-F11: 1.318
C10-F12: 1.345
C10-F13: 1.339

angle: value (degrees)
C1-C2-C3: 176.4
C2-C3-N4: 114.1
C2-C3-C5: 110.3
N4-C3-C5: 111.4
C3-C5-O6: 122.1
C3-C5-N7: 113.4
O6-C5-N7: 124.3
C5-N7-C8: 120.8
N7-C8-O9: 112.5
C8-O9-C10: 114.9
O9-C10-F11: 108.9
O9-C10-F12: 112.6
O9-C10-F13: 112.6
F11-C10-F12: 108.3

**O/N=C/[C@@H]1CCc2ocnc2S1**

bond: length (Å)
O1-N2: 1.401
N2=C3: 1.272
C3-C4: 1.497
C4-C5: 1.532
C5-C6: 1.535
C6-C7: 1.478
C7:O8: 1.372
O8:C9: 1.352
C9:N10: 1.290
N10:C11: 1.390
C11-S12: 1.742
S12-C4: 1.829
C11:C7: 1.350

angle: value (degrees)
O1-N2-C3: 110.4
N2-C3-C4: 120.6
C3-C4-C5: 115.4
C3-C4-S12: 109.5
C5-C4-S12: 112.9
C4-C5-C6: 115.2
C5-C6-C7: 109.5
C6-C7-O8: 121.7
C6-C7-C11: 131.0
O8-C7-C11: 107.3
C7-O8-C9: 104.1
O8-C9-N10: 115.4
C9-N10-C11: 103.2
N10-C11-S12: 124.0

**CN(Nc1nnc(C(N)=O)c(F)n1)C(=O)Nc1cncs1**

bond: length (Å)
C1-N2: 1.456
N2-N3: 1.383
N3-C4: 1.374
C4:N5: 1.330
N5:N6: 1.326
N6:C7: 1.324
C7-C8: 1.504
C8-N9: 1.349
C8=O10: 1.214
C7:C11: 1.411
C11-F12: 1.306
C11:N13: 1.298
N2-C14: 1.392
C14=O15: 1.214
C14-N16: 1.364
N16-C17: 1.390
C17:C18: 1.366
C18:N19: 1.371
N19:C20: 1.300
C20:S21: 1.725
N13:C4: 1.343
S21:C17: 1.722

angle: value (degrees)
C1-N2-N3: 117.2
C1-N2-C14: 118.0
N3-N2-C14: 117.7
N2-N3-C4: 120.5
N3-C4-N5: 117.8
N3-C4-N13: 115.2
N5-C4-N13: 126.9
C4-N5-N6: 116.5
N5-N6-C7: 121.3
N6-C7-C8: 117.5
N6-C7-C11: 118.4
C8-C7-C11: 124.1
C7-C8-N9: 113.5
C7-C8-O10: 121.6